## Electron affinities of radicals (calculated, isolated molecules, 298.15 K, machine-learned potential, ±0.4 kcal/mol)

radical: anion | electron affinity (kcal/mol)
C1C[N]C2CNCC2C1: C1C[N-]C2CNCC2C1 | 25.8
C1CNC2C[N]CC2C1: C1CNC2C[N-]CC2C1 | 17.6
[C]#CCC(O)CCl: [C-]#CCC(O)CCl | 80.5
C#CCC([O])CCl: C#CCC([O-])CCl | 61.5
CCCC[S]: CCCC[S-] | 46.3